Deprotonation enthalpies of CC(=O)c1cnc(Cc2ccccc2)nc1, computed (isolated molecules, 298.15 K, ±0.03 eV)

| ion formed | atom | deprotonation enthalpy (eV) |
| --- | --- | --- |
| [CH2-]C(=O)c1cnc(Cc2ccccc2)nc1 | C | 15.324 |